# Electron affinities of radicals, calculated (isolated molecules, 298.15 K, machine-learned potential, ±2 kJ/mol)

radical: anion | electron affinity (kJ/mol)
[CH2]S(=O)(=O)CNC(=O)C(C#N)CCO: [CH2-]S(=O)(=O)CNC(=O)C(C#N)CCO | 307
CS(=O)(=O)[CH]NC(=O)C(C#N)CCO: CS(=O)(=O)[CH-]NC(=O)C(C#N)CCO | 240
CS(=O)(=O)C[N]C(=O)C(C#N)CCO: CS(=O)(=O)C[N-]C(=O)C(C#N)CCO | 415
CS(=O)(=O)CNC(=O)[C](C#N)CCO: CS(=O)(=O)CNC(=O)[C-](C#N)CCO | 319